Calculated interaction energies (gas phase, molecules kept rigid in the shapes that they have in contact, zero with the same shapes far apart, ±0.4 kJ/mol)

C[P@@H]S(C)(=O)=O and hydrogen chloride, Cl, O···Cl

distance (Å),interaction energy (kJ/mol)
2.73,-12
2.93,-27
3.13,-31
3.33,-29
3.53,-25
3.83,-19
4.13,-13
4.63,-7
5.13,-4
6.13,-1
7.13,0
9.13,0

N=C(N)CF and aniline, Nc1ccccc1, N···H

distance (Å),interaction energy (kJ/mol)
1.71,-17
1.91,-30
2.11,-33
2.31,-31
2.51,-28
2.81,-22
3.11,-17
3.61,-10
4.11,-7
5.11,-3
6.11,-1
8.11,0

C[C@@H](F)CF and benzene, c1ccccc1, C···C

distance (Å),interaction energy (kJ/mol)
3.31,-8
3.51,-15
3.71,-17
3.91,-16
4.11,-14
4.41,-11
4.71,-8
5.21,-5
5.71,-3
6.71,-2
7.71,-1
9.71,0

hydrogen fluoride, F and dimethyl sulfone, CS(C)(=O)=O, H···O

distance (Å),interaction energy (kJ/mol)
1.30,-8
1.50,-39
1.70,-46
1.90,-42
2.10,-36
2.40,-26
2.70,-18
3.20,-10
3.70,-5
4.70,-2
5.70,-1
7.70,0

N/N=C/F and dimethylamine, CNC, H···N

distance (Å),interaction energy (kJ/mol)
1.64,-10
1.84,-26
2.04,-30
2.24,-28
2.44,-24
2.74,-18
3.04,-13
3.54,-7
4.04,-4
5.04,-2
6.04,-1
8.04,0

CSC=C=CO and benzene, c1ccccc1, S···C

distance (Å),interaction energy (kJ/mol)
3.41,-17
3.61,-25
3.81,-27
4.01,-26
4.21,-23
4.51,-19
4.81,-15
5.31,-10
5.81,-6
6.81,-2
7.81,-1
9.81,0